**Electron affinities of radicals, computed (gas phase, 298.15 K, ±0.5 kcal/mol)**

radical	anion	electron affinity (kcal/mol)
[O]N=CCc1cccc(O)c1	[O-]N=CCc1cccc(O)c1	43.5
[O]c1cccc(CC=NO)c1	[O-]c1cccc(CC=NO)c1	56.1
[O]N=CCc1nn[nH]n1	[O-]N=CCc1nn[nH]n1	41.2
ON=CCC1=N[N]N=N1	ON=CCc1nn[n-]n1	96.1
[O]N=CCc1nnon1	[O-]N=CCc1nnon1	48.9
[O]N=CCc1nnsn1	[O-]N=CCc1nnsn1	44.9